Calculated bonds broken and formed (gas phase, 298.15 K, bond dissociation enthalpies in kJ/mol, ±2 kJ/mol)

O=C(CCO)OO[N+](=O)[O-] + water (O) → OCO + peroxyacetyl nitrate (CC(=O)OO[N+](=O)[O-]): ΔH 24 kJ/mol
  broken: C-C in O=C(CCO)OO[N+](=O)[O-] 356, O-H in water (O) 496
  formed: C-O in OCO 413, C-H in peroxyacetyl nitrate (CC(=O)OO[N+](=O)[O-]) 415

O=C(COc1ccccc1)OO[N+](=O)[O-] + methane (C) → methyl nitrate (CO[N+](=O)[O-]) + O=C(O)COc1ccccc1: ΔH -237 kJ/mol
  broken: O-O in O=C(COc1ccccc1)OO[N+](=O)[O-] 128, C-H in methane (C) 438
  formed: O-C in methyl nitrate (CO[N+](=O)[O-]) 341, O-H in O=C(O)COc1ccccc1 462